Dissociation curves (computed, isolated molecules, molecules kept rigid in the shapes that they have in contact, zero with the same shapes far apart, from a machine-learned potential, ±0.1 kcal/mol)

C/C(CN)=N/O and hydrogen fluoride (F), N···H

distance (Å): interaction energy (kcal/mol)
- 1.29: -1.4
- 1.49: -10.1
- 1.69: -11.8
- 1.89: -10.9
- 2.09: -9.2
- 2.39: -6.6
- 2.69: -4.5
- 3.19: -2.4
- 3.69: -1.4
- 4.69: -0.5
- 5.69: -0.2
- 7.69: -0.1

[SiH3]/C=C/P and toluene (Cc1ccccc1), Si···C

- 3.42: -2.9
- 3.62: -4.9
- 3.82: -5.4
- 4.02: -5.1
- 4.22: -4.5
- 4.52: -3.6
- 4.82: -2.7
- 5.32: -1.7
- 5.82: -1.0
- 6.82: -0.4
- 7.82: -0.2
- 9.82: -0.1

C=NCO and formaldehyde (C=O), H···O

- 1.51: -2.1
- 1.71: -6.6
- 1.91: -7.6
- 2.11: -7.1
- 2.31: -6.1
- 2.61: -4.5
- 2.91: -3.2
- 3.41: -1.9
- 3.91: -1.1
- 4.91: -0.4
- 5.91: -0.2
- 7.91: -0.1

SC1=NCCO1 and acetaldehyde (CC=O), S···O

- 2.97: -2.5
- 3.17: -5.7
- 3.37: -6.4
- 3.57: -6.0
- 3.77: -5.2
- 4.07: -3.9
- 4.37: -2.8
- 4.87: -1.6
- 5.37: -0.9
- 6.37: -0.3
- 7.37: -0.1
- 9.37: 0.0